Relaxed molecules, calculated positions (nm). Atoms in the order of the SMILES, hydrogens last

**CS/C=C\[C@@H](C#N)C=O**

16
CS/C=C\[C@@H](C#N)C=O
C -0.1723 -0.1200 -0.2366
S -0.0565 -0.0045 -0.1608
C -0.0098 -0.0991 -0.0222
C 0.0358 -0.0479 0.0929
C 0.0477 0.1006 0.1164
C 0.0368 0.1328 0.2586
N 0.0328 0.1577 0.3714
C 0.1833 0.1475 0.0624
O 0.1945 0.2019 -0.0440
H -0.1234 -0.2150 -0.2569
H -0.2033 -0.0753 -0.3307
H -0.2594 -0.1349 -0.1734
H -0.0159 -0.2066 -0.0341
H 0.0687 -0.1144 0.1715
H -0.0294 0.1534 0.0599
H 0.2703 0.1237 0.1259

**CC(=O)N[C@@H](O)[C@H](O)CCF**

23
CC(=O)N[C@@H](O)[C@H](O)CCF
C -0.1918 -0.2330 -0.2127
C -0.0898 -0.1542 -0.1346
O 0.0246 -0.1411 -0.1765
N -0.1338 -0.1011 -0.0179
C -0.0507 -0.0403 0.0857
O 0.0181 -0.1360 0.1609
C 0.0480 0.0646 0.0310
O 0.1694 0.0021 -0.0055
C 0.0808 0.1670 0.1380
C 0.1728 0.2749 0.0870
F 0.1067 0.3494 -0.0106
H -0.2940 -0.2109 -0.1832
H -0.1785 -0.2115 -0.3184
H -0.1724 -0.3389 -0.1970
H -0.2258 -0.1289 0.0111
H -0.1216 0.0087 0.1524
H 0.1075 -0.1380 0.1238
H 0.0027 0.1143 -0.0550
H 0.1472 -0.0526 -0.0829
H 0.1290 0.1162 0.2219
H -0.0111 0.2132 0.1748
H 0.2010 0.3437 0.1666
H 0.2617 0.2324 0.0412